## Conformers (computed, gas phase, atoms numbered as in the SMILES, hydrogens last, ±0.1 kcal/mol)

### C#C[C@@H](O)Cc1cc(S)cc([Si](C)(C)C)c1

conformer  shape                                                                                           ΔE (kcal/mol)
1          C2-C3-O4-H19 60°; C2-C3-C5-C6 -65°; C3-C5-C6-C7 91°; C7-C8-S9-H23 178°; C10-C11-Si12-C13 -1°    0.00
2          C2-C3-O4-H19 61°; C2-C3-C5-C6 -65°; C3-C5-C6-C7 91°; C7-C8-S9-H23 -6°; C10-C11-Si12-C13 62°     0.18
3          C2-C3-O4-H19 62°; C2-C3-C5-C6 -65°; C3-C5-C6-C7 90°; C7-C8-S9-H23 -2°; C10-C11-Si12-C13 174°    0.18
4          C2-C3-O4-H19 60°; C2-C3-C5-C6 -65°; C3-C5-C6-C7 -89°; C7-C8-S9-H23 176°; C10-C11-Si12-C13 57°   0.22
5          C2-C3-O4-H19 -37°; C2-C3-C5-C6 -55°; C3-C5-C6-C7 -80°; C7-C8-S9-H23 6°; C10-C11-Si12-C13 -169°  1.31

### NN[C@@H]1C[C@H]1C(F)(F)F

conformer  shape                                                  ΔE (kcal/mol)
1          H10-N1-N2-C3 -83°; N1-N2-C3-C4 158°; C4-C5-C6-F7 153°  0.00
2          H10-N1-N2-C3 87°; N1-N2-C3-C4 154°; C4-C5-C6-F7 34°    1.35
3          H10-N1-N2-C3 -88°; N1-N2-C3-C4 -73°; C4-C5-C6-F7 -85°  2.06
4          H10-N1-N2-C3 84°; N1-N2-C3-C4 -81°; C4-C5-C6-F7 155°   3.24

### CC(C)(C)N1CCC[C@@]2(NC[C@@]34C[C@@H]3C[C@@H]4N)CCC[C@H]12

conformer  shape                                                                                                                                    ΔE (kcal/mol)
1          C1-C2-N5-C6 68°; C8-C9-N10-C11 41°; C9-N10-C11-C12 170°; N10-C11-C12-C13 86°; C15-C16-N17-H46 -54°; hydrogen bond N10-H···N5 2.29 Å      0.00
2          C1-C2-N5-C6 -175°; C8-C9-N10-C11 44°; C9-N10-C11-C12 166°; N10-C11-C12-C13 -43°; C15-C16-N17-H46 68°; hydrogen bond N10-H···N5 2.29 Å    0.94
3          C1-C2-N5-C6 -176°; C8-C9-N10-C11 43°; C9-N10-C11-C12 165°; N10-C11-C12-C13 -46°; C15-C16-N17-H46 -61°; hydrogen bond N10-H···N5 2.29 Å   1.04
4          C1-C2-N5-C6 68°; C8-C9-N10-C11 29°; C9-N10-C11-C12 76°; N10-C11-C12-C13 -154°; C15-C16-N17-H46 73°; hydrogen bond N10-H···N5 2.27 Å      1.42
5          C1-C2-N5-C6 -176°; C8-C9-N10-C11 43°; C9-N10-C11-C12 162°; N10-C11-C12-C13 -155°; C15-C16-N17-H46 -63°; hydrogen bond N10-H···N5 2.28 Å  1.76